Bond dissociation enthalpy by substituent, calculated (gas phase, 298.15 K, ±2 kJ/mol):

substituent: molecule | product | bond dissociation enthalpy (kJ/mol)
phenoxy: NC(=O)CC(=S)Oc1ccccc1 | NC(=O)[CH]C(=S)Oc1ccccc1 + [H] | 383
carboxy: NC(=O)CC(=S)C(=O)O | NC(=O)[CH]C(=S)C(=O)O + [H] | 358
ethyl: CCC(=S)CC(N)=O | CCC(=S)[CH]C(N)=O + [H] | 344
H: NC(=O)CC=S | NC(=O)[CH]C=S + [H] | 331
chloro: NC(=O)CC(=S)Cl | NC(=O)[CH]C(=S)Cl + [H] | 345
methoxy: COC(=S)CC(N)=O | COC(=S)[CH]C(N)=O + [H] | 369
phenyl: NC(=O)CC(=S)c1ccccc1 | NC(=O)[CH]C(=S)c1ccccc1 + [H] | 359

chloromethyl: COCCC(=S)OCCCl | COCCC(=S)O[CH]CCl + [H] | 406
H: COCCC(=S)OC | [CH2]OC(=S)CCOC + [H] | 416
hydroxy: COCCC(=S)OCO | COCCC(=S)O[CH]O + [H] | 412
cyclopropyl: COCCC(=S)OCC1CC1 | COCCC(=S)O[CH]C1CC1 + [H] | 402
carboxy: COCCC(=S)OCC(=O)O | COCCC(=S)O[CH]C(=O)O + [H] | 398
acetyl: COCCC(=S)OCC(C)=O | COCCC(=S)O[CH]C(C)=O + [H] | 376

methoxymethyl: C#CCC#CCOC | C#C[CH2] + [C]#CCOC | 462
propargyl: C#CCC#CCC#C | C#C[CH2] + [C]#CCC#C | 464
ethynyl: C#CC#CCC#C | [C]#CC#C + C#C[CH2] | 461
H: C#CCC#C | [C]#C + C#C[CH2] | 463
benzyl: C#CCC#CCc1ccccc1 | C#C[CH2] + [C]#CCc1ccccc1 | 461
trifluoromethyl: C#CCC#CC(F)(F)F | C#C[CH2] + [C]#CC(F)(F)F | 473
methyl: C#CCC#CC | C#C[CH2] + [C]#CC | 462
allyl: C#CCC#CCC=C | C#C[CH2] + [C]#CCC=C | 463
cyanomethyl: C#CCC#CCC#N | C#C[CH2] + [C]#CCC#N | 468